**Reaction energies, computed (gas phase, 298.15 K, machine-learned potential, ±2 kJ/mol)**

reaction: type; reaction enthalpy (kJ/mol)
- O=Cc1ccc[nH]1 + nitric acid, O[N+](=O)[O-] ⇌ O=Cc1cc([N+](=O)[O-])c[nH]1 + water, O: nitration of the aromatic ring with nitric acid; -120.2
- O=Cc1ccc[nH]1 + hydrogen, [H][H] ⇌ OCc1ccc[nH]1: hydrogenation of the C=O bond; -45.2
- O=Cc1ccc[nH]1 + chlorine, ClCl ⇌ O=Cc1ccc(Cl)[nH]1 + hydrogen chloride, Cl: chlorination of the aromatic ring; -111.4
- O=Cc1ccc[nH]1 + hydrogen cyanide, C#N ⇌ N#CC(O)c1ccc[nH]1: addition of hydrogen cyanide to the carbonyl group; -20.3
- O=Cc1ccc[nH]1 + hydroxylamine, NO ⇌ ON=Cc1ccc[nH]1 + water, O: oxime formation; -50.3
- O=Cc1ccc[nH]1 + water, O ⇌ OC(O)c1ccc[nH]1: hydration of the carbonyl group; -1.5
- O=Cc1ccc[nH]1 + chlorine, ClCl ⇌ O=Cc1[nH]ccc1Cl + hydrogen chloride, Cl: chlorination of the aromatic ring; -111.2
- O=Cc1ccc[nH]1 + hydrogen peroxide, OO ⇌ O=C(O)c1ccc[nH]1 + water, O: oxidation of the C(=O)-H group with hydrogen peroxide; -355.6
- C=CC1CN1C(C)=O + methane, C ⇌ C=CC1CN1C=O + ethane, CC: exchange of groups with methane; 42.4
- C=CC1CN1C(C)=O + chlorine, ClCl ⇌ C=CC1C(Cl)N1C(C)=O + hydrogen chloride, Cl: chlorination of a saturated carbon; -118.5
- C=CC1CN1C(C)=O + hydrogen, [H][H] ⇌ CCC1CN1C(C)=O: hydrogenation of the C=C bond; -126.3
- C=CC1CN1C(C)=O + 1,3-butadiene, C=CC=C ⇌ CC(=O)N1CC1C1CC=CCC1: Diels-Alder reaction with 1,3-butadiene; -168.0
- C=CC1CN1C(C)=O + water, O ⇌ CC(=O)N1CC1CCO: addition of water to the C=C bond; -39.6
- C=CC1CN1C(C)=O + hydrogen chloride, Cl ⇌ CC(=O)N1CC1C(C)Cl: addition of hydrogen chloride to the C=C bond; -71.4
- C=CC1CN1C(C)=O + chlorine, ClCl ⇌ C=CC1(Cl)CN1C(C)=O + hydrogen chloride, Cl: chlorination of a saturated carbon; -109.7
- acetylcyclobutane, CC(=O)C1CCC1 + hydrogen, [H][H] ⇌ CCC(C)C(C)=O: opening of the four-membered ring with hydrogen; -146.8
- acetylcyclobutane, CC(=O)C1CCC1 + methanol, CO ⇌ COC(C)(O)C1CCC1: addition of methanol to the carbonyl group; -37.5
- acetylcyclobutane, CC(=O)C1CCC1 + hydrogen, [H][H] ⇌ CCCCC(C)=O: opening of the four-membered ring with hydrogen; -143.9
- acetylcyclobutane, CC(=O)C1CCC1 + hydrogen cyanide, C#N ⇌ CC(O)(C#N)C1CCC1: addition of hydrogen cyanide to the carbonyl group; -49.9
- acetylcyclobutane, CC(=O)C1CCC1 + water, O ⇌ CC(O)(O)C1CCC1: hydration of the carbonyl group; -24.1
- acetylcyclobutane, CC(=O)C1CCC1 + hydroxylamine, NO ⇌ CC(=NO)C1CCC1 + water, O: oxime formation; -44.6
- acetylcyclobutane, CC(=O)C1CCC1 + methane, C ⇌ ethane, CC + formylcyclobutane, O=CC1CCC1: exchange of groups with methane; 42.8
- acetylcyclobutane, CC(=O)C1CCC1 + hydrogen, [H][H] ⇌ CC(O)C1CCC1: hydrogenation of the C=O bond; -58.7